**Deprotonation enthalpies of OCNC(=S)NCl (calculated, gas phase, 298.15 K, machine-learned potential, ±0.4 kcal/mol)**

ion formed: atom, deprotonation enthalpy (kcal/mol)
- OCNC(=S)[N-]Cl: N, 326.3
- OC[N-]C(=S)NCl: N, 334.0